# Reaction enthalpies from bond strengths, calculated (gas phase, 298.15 K, bond dissociation enthalpies in kcal/mol, from a machine-learned potential, ±0.6 kcal/mol)

COP(=O)(Cc1cccs1)OC + hydrogen peroxide, OO -> methyl hydroperoxide, COO + COP(=O)(O)Cc1cccs1; broken O-P in COP(=O)(Cc1cccs1)OC 110.6, O-O in hydrogen peroxide, OO 50.1; formed O-O in methyl hydroperoxide, COO 44.1, P-O in COP(=O)(O)Cc1cccs1 121.3; ΔH 160.7 - 165.4 = -4.7 kcal/mol